**Tautomers, computed (isolated molecules, 298.15 K, ±2 kJ/mol)**

tautomer A: tautomer B; ΔH (A to B) (kJ/mol); ΔG (A to B) (kJ/mol); B at equilibrium (%)
- C=CC(S)=CCC(C)=O: C=CC(=S)CCC(C)=O; -3; -3; 75
- C=CC(S)=CCC(=C)O: C=CC(=S)CCC(C)=O; -53; -56; >99
- C=CC(S)=CC=C(C)O: C=CC(=S)CCC(C)=O; -24; -27; >99
- C=CC(=S)CCC(=C)O: C=CC(=S)CCC(C)=O; -49; -54; >99
- CP(C)CC(S)=Cc1ccccc1: CP(C)CC(=S)Cc1ccccc1; -3; -1; 64
- CP(C)C=C(S)Cc1ccccc1: CP(C)CC(=S)Cc1ccccc1; -5; -4; 83
- C[Si](C)(C)C(=C[N+](=O)[O-])NO: C[Si](C)(C)C(C[N+](=O)[O-])=NO; -34; -36; >99
- C[Si](C)(C)C(=C=[N+]([O-])O)NO: C[Si](C)(C)C(C[N+](=O)[O-])=NO; -201; -196; >99
- C[Si](C)(C)C(C[N+](=O)[O-])N=O: C[Si](C)(C)C(C[N+](=O)[O-])=NO; -60; -58; >99
- C[Si](C)(C)C(C=[N+]([O-])O)=NO: C[Si](C)(C)C(C[N+](=O)[O-])=NO; -45; -46; >99